Bond lengths and angles of C=CC[P@H][SiH3], calculated (isolated molecules, atoms numbered as in the SMILES, hydrogens last)

bond	length (Å)
C1=C2	1.333
C2-C3	1.490
C3-P4	1.870
P4-Si5	2.247

angle	value (degrees)
C1-C2-C3	124.4
C2-C3-P4	115.1
C3-P4-Si5	100.2